Computed electron affinities of radicals (gas phase, 298.15 K, from a machine-learned potential, ±0.5 kcal/mol)

radical: anion | electron affinity (kcal/mol)
- [CH2]C(=O)OCPC#CC: [CH2-]C(=O)OCPC#CC | 44.9
- [CH2]C(=O)CCP: [CH2-]C(=O)CCP | 46.8
- CC(=O)[CH]CP: CC(=O)[CH-]CP | 42.3
- CC(=O)[CH]CPC#N: CC(=O)[CH-]CPC#N | 59.3
- CC(=O)[CH]CPC(=O)O: CC(=O)[CH-]CPC(=O)O | 51.7